# Enthalpies of isomers (calculated, gas phase, 298.15 K, machine-learned potential, ±0.3 kcal/mol)

## C5H7F5

isomer: enthalpy above the lowest of these (kcal/mol)
- FC(F)CCCC(F)(F)F: 0.0
- FC[C@@H](F)CCC(F)(F)F: 8.0

## C8H12N4O3S

- C1N[C@@H]2O[C@H](CSc3nnon3)CC[C@@H]2O1: 0.0
- C1N[C@@H]2O[C@@H](CSc3nnon3)CC[C@@H]2O1: 2.6
- C1N[C@@H]2O[C@H](CSc3nnon3)CC[C@H]2O1: 7.1
- C1N[C@@H]2O[C@@H](CSc3nnon3)CC[C@H]2O1: 9.7

## C10H15NO2

- C=C/C=C(\C(=O)C(N)=O)C(C)(C)C: 0.0
- C=C/C=C(/C(=O)C(N)=O)C(C)(C)C: 2.8